# Calculated bond lengths and angles (isolated molecules, atoms numbered as in the SMILES, hydrogens last)

## CC(=O)[C@@H](O)OC(F)(F)F

{"bond": "C1-C2", "length_angstrom": 1.494}
{"bond": "C2=O3", "length_angstrom": 1.208}
{"bond": "C2-C4", "length_angstrom": 1.537}
{"bond": "C4-O5", "length_angstrom": 1.362}
{"bond": "C4-O6", "length_angstrom": 1.444}
{"bond": "O6-C7", "length_angstrom": 1.344}
{"bond": "C7-F8", "length_angstrom": 1.319}
{"bond": "C7-F9", "length_angstrom": 1.342}
{"bond": "C7-F10", "length_angstrom": 1.329}

{"angle": "C1-C2-O3", "value_degrees": 124.5}
{"angle": "C1-C2-C4", "value_degrees": 117.7}
{"angle": "O3-C2-C4", "value_degrees": 117.9}
{"angle": "C2-C4-O5", "value_degrees": 111.2}
{"angle": "C2-C4-O6", "value_degrees": 103.5}
{"angle": "O5-C4-O6", "value_degrees": 112.2}
{"angle": "C4-O6-C7", "value_degrees": 115.3}
{"angle": "O6-C7-F8", "value_degrees": 108.3}
{"angle": "O6-C7-F9", "value_degrees": 111.6}
{"angle": "O6-C7-F10", "value_degrees": 112.9}
{"angle": "F8-C7-F9", "value_degrees": 108.2}
{"angle": "F8-C7-F10", "value_degrees": 109.0}
{"angle": "F9-C7-F10", "value_degrees": 106.7}

## CC(=O)O[C@@H](Cl)CCc1ccncc1

{"bond": "C1-C2", "length_angstrom": 1.494}
{"bond": "C2=O3", "length_angstrom": 1.199}
{"bond": "C2-O4", "length_angstrom": 1.365}
{"bond": "O4-C5", "length_angstrom": 1.406}
{"bond": "C5-Cl6", "length_angstrom": 1.791}
{"bond": "C5-C7", "length_angstrom": 1.511}
{"bond": "C7-C8", "length_angstrom": 1.534}
{"bond": "C8-C9", "length_angstrom": 1.504}
{"bond": "C9:C10", "length_angstrom": 1.391}
{"bond": "C10:C11", "length_angstrom": 1.391}
{"bond": "C11:N12", "length_angstrom": 1.335}
{"bond": "N12:C13", "length_angstrom": 1.338}
{"bond": "C13:C14", "length_angstrom": 1.387}
{"bond": "C14:C9", "length_angstrom": 1.393}

{"angle": "C1-C2-O3", "value_degrees": 126.7}
{"angle": "C1-C2-O4", "value_degrees": 109.9}
{"angle": "O3-C2-O4", "value_degrees": 123.3}
{"angle": "C2-O4-C5", "value_degrees": 116.8}
{"angle": "O4-C5-Cl6", "value_degrees": 108.6}
{"angle": "O4-C5-C7", "value_degrees": 108.8}
{"angle": "Cl6-C5-C7", "value_degrees": 110.3}
{"angle": "C5-C7-C8", "value_degrees": 112.7}
{"angle": "C7-C8-C9", "value_degrees": 114.7}
{"angle": "C8-C9-C10", "value_degrees": 121.6}
{"angle": "C8-C9-C14", "value_degrees": 121.3}
{"angle": "C10-C9-C14", "value_degrees": 117.1}
{"angle": "C9-C10-C11", "value_degrees": 119.4}
{"angle": "C10-C11-N12", "value_degrees": 123.8}

## O=S(=O)(Nc1cnc2cnncc2c1)c1ccccc1

{"bond": "O1=S2", "length_angstrom": 1.423}
{"bond": "S2=O3", "length_angstrom": 1.423}
{"bond": "S2-N4", "length_angstrom": 1.662}
{"bond": "N4-C5", "length_angstrom": 1.411}
{"bond": "C5:C6", "length_angstrom": 1.420}
{"bond": "C6:N7", "length_angstrom": 1.311}
{"bond": "N7:C8", "length_angstrom": 1.357}
{"bond": "C8:C9", "length_angstrom": 1.419}
{"bond": "C9:N10", "length_angstrom": 1.308}
{"bond": "N10:N11", "length_angstrom": 1.369}
{"bond": "N11:C12", "length_angstrom": 1.307}
{"bond": "C12:C13", "length_angstrom": 1.421}
{"bond": "C13:C14", "length_angstrom": 1.408}
{"bond": "S2-C15", "length_angstrom": 1.758}
{"bond": "C15:C16", "length_angstrom": 1.393}
{"bond": "C16:C17", "length_angstrom": 1.389}
{"bond": "C17:C18", "length_angstrom": 1.392}
{"bond": "C18:C19", "length_angstrom": 1.391}
{"bond": "C19:C20", "length_angstrom": 1.390}
{"bond": "C14:C5", "length_angstrom": 1.374}
{"bond": "C20:C15", "length_angstrom": 1.392}
{"bond": "C13:C8", "length_angstrom": 1.398}

{"angle": "O1-S2-O3", "value_degrees": 122.7}
{"angle": "O1-S2-N4", "value_degrees": 104.3}
{"angle": "O1-S2-C15", "value_degrees": 109.1}
{"angle": "O3-S2-N4", "value_degrees": 106.8}
{"angle": "O3-S2-C15", "value_degrees": 108.0}
{"angle": "N4-S2-C15", "value_degrees": 104.5}
{"angle": "S2-N4-C5", "value_degrees": 120.6}
{"angle": "N4-C5-C6", "value_degrees": 118.6}
{"angle": "N4-C5-C14", "value_degrees": 122.4}
{"angle": "C6-C5-C14", "value_degrees": 119.1}
{"angle": "C5-C6-N7", "value_degrees": 124.7}
{"angle": "C6-N7-C8", "value_degrees": 116.3}
{"angle": "N7-C8-C9", "value_degrees": 120.0}
{"angle": "N7-C8-C13", "value_degrees": 123.3}